Bond strengths, calculated (isolated molecules, 298.15 K, ±0.02 eV)

COc1ccc(CC[N+](C)(C)[O-])cc1:

bond	radicals formed	bond dissociation enthalpy (eV)
C-H	COc1[c]cc(CC[N+](C)(C)[O-])cc1 + hydrogen atom ([H])	4.875
C-H	COc1c[c]c(CC[N+](C)(C)[O-])cc1 + hydrogen atom ([H])	4.868
C-C	COc1cc[c]cc1 + [CH2]C[N+](C)(C)[O-]	4.495
C-H	[CH2][N+](C)([O-])CCc1ccc(OC)cc1 + hydrogen atom ([H])	4.413
C-O	methoxy radical (C[O]) + C[N+](C)([O-])CCc1cc[c]cc1	4.410
C-H	COc1ccc(C[CH][N+](C)(C)[O-])cc1 + hydrogen atom ([H])	4.325
C-H	[CH2]Oc1ccc(CC[N+](C)(C)[O-])cc1 + hydrogen atom ([H])	4.228
C-H	COc1ccc([CH]C[N+](C)(C)[O-])cc1 + hydrogen atom ([H])	3.779
C-C	[CH2]c1ccc(OC)cc1 + [CH2][N+](C)(C)[O-]	3.399
C-O	methyl radical ([CH3]) + C[N+](C)([O-])CCc1ccc([O])cc1	2.770

CS(=O)CC[N+](C)(C)[O-]:

bond	radicals formed	bond dissociation enthalpy (eV)
C-H	[CH2][N+](C)([O-])CCS(C)=O + hydrogen atom ([H])	4.465
C-H	[CH2]S(=O)CC[N+](C)(C)[O-] + hydrogen atom ([H])	4.409
C-H	CS(=O)C[CH][N+](C)(C)[O-] + hydrogen atom ([H])	4.286
C-H	CS(=O)[CH]C[N+](C)(C)[O-] + hydrogen atom ([H])	4.256
C-C	[CH2]S(C)=O + [CH2][N+](C)(C)[O-]	3.980
C-S	C[S]=O + [CH2]C[N+](C)(C)[O-]	2.390
C-S	methyl radical ([CH3]) + C[N+](C)([O-])CC[S]=O	2.382

C[N+](C)([O-])CCBr:

bond	radicals formed	bond dissociation enthalpy (eV)
C-H	[CH2][N+](C)([O-])CCBr + hydrogen atom ([H])	4.429
C-H	C[N+](C)([O-])C[CH]Br + hydrogen atom ([H])	4.257
C-H	C[N+](C)([O-])[CH]CBr + hydrogen atom ([H])	4.237
C-C	[CH2][N+](C)(C)[O-] + [CH2]Br	3.895
C-Br	[CH2]C[N+](C)(C)[O-] + bromine atom ([Br])	3.032

C[N+](C)([O-])CCC(F)F:

bond	radicals formed	bond dissociation enthalpy (eV)
C-F	C[N+](C)([O-])CC[CH]F + fluorine atom ([F])	5.301
C-H	C[N+](C)([O-])CC[C](F)F + hydrogen atom ([H])	4.448
C-H	[CH2][N+](C)([O-])CCC(F)F + hydrogen atom ([H])	4.434
C-H	C[N+](C)([O-])C[CH]C(F)F + hydrogen atom ([H])	4.385
C-H	C[N+](C)([O-])[CH]CC(F)F + hydrogen atom ([H])	4.321
C-C	[CH2]C[N+](C)(C)[O-] + F[CH]F	4.178
C-C	[CH2][N+](C)(C)[O-] + [CH2]C(F)F	4.061

C[N+](C)([O-])CCC(N)=O:

bond	radicals formed	bond dissociation enthalpy (eV)
N-H	C[N+](C)([O-])CCC([NH])=O + hydrogen atom ([H])	4.953
C-N	C[N+](C)([O-])CC[C]=O + amino radical ([NH2])	4.483
C-H	[CH2][N+](C)([O-])CCC(N)=O + hydrogen atom ([H])	4.466
C-H	C[N+](C)([O-])[CH]CC(N)=O + hydrogen atom ([H])	4.292
C-H	C[N+](C)([O-])C[CH]C(N)=O + hydrogen atom ([H])	4.257
C-C	[CH2][N+](C)(C)[O-] + [CH2]C(N)=O	4.013
C-C	[CH2]C[N+](C)(C)[O-] + N[C]=O	4.001

C[N+](C)([O-])CCC1CCC1:

bond	radicals formed	bond dissociation enthalpy (eV)
C-H	[CH2][N+](C)([O-])CCC1CCC1 + hydrogen atom ([H])	4.415
C-H	C[N+](C)([O-])CCC1[CH]CC1 + hydrogen atom ([H])	4.355
C-H	C[N+](C)([O-])CCC1C[CH]C1 + hydrogen atom ([H])	4.340
C-H	C[N+](C)([O-])[CH]CC1CCC1 + hydrogen atom ([H])	4.317
C-H	C[N+](C)([O-])CC[C]1CCC1 + hydrogen atom ([H])	4.284
C-H	C[N+](C)([O-])C[CH]C1CCC1 + hydrogen atom ([H])	4.201
C-C	[CH2]C[N+](C)(C)[O-] + [CH]1CCC1	3.904
C-C	[CH2][N+](C)(C)[O-] + [CH2]C1CCC1	3.881

C[N+](C)([O-])CCC1CO1:

bond	radicals formed	bond dissociation enthalpy (eV)
C-H	C[N+](C)([O-])CCC1[CH]O1 + hydrogen atom ([H])	4.500
C-H	C[N+](C)([O-])CC[C]1CO1 + hydrogen atom ([H])	4.472
C-H	[CH2][N+](C)([O-])CCC1CO1 + hydrogen atom ([H])	4.437
C-H	C[N+](C)([O-])[CH]CC1CO1 + hydrogen atom ([H])	4.341
C-H	C[N+](C)([O-])C[CH]C1CO1 + hydrogen atom ([H])	4.179
C-C	[CH2]C[N+](C)(C)[O-] + [CH]1CO1	4.179
C-C	[CH2][N+](C)(C)[O-] + [CH2]C1CO1	3.850